Computed bond dissociation enthalpy by substituent (gas phase, 298.15 K, from a machine-learned potential, ±2 kJ/mol)

{"substituent": "formyl", "molecule": "O=CCOC(=O)C(O)Br", "product": "O=C[CH]OC(=O)C(O)Br + [H]", "bond_dissociation_enthalpy_kj_per_mol": 380}
{"substituent": "acetyl", "molecule": "CC(=O)COC(=O)C(O)Br", "product": "CC(=O)[CH]OC(=O)C(O)Br + [H]", "bond_dissociation_enthalpy_kj_per_mol": 388}
{"substituent": "phenyl", "molecule": "O=C(OCc1ccccc1)C(O)Br", "product": "O=C(O[CH]c1ccccc1)C(O)Br + [H]", "bond_dissociation_enthalpy_kj_per_mol": 389}
{"substituent": "mercapto", "molecule": "O=C(OCS)C(O)Br", "product": "O=C(O[CH]S)C(O)Br + [H]", "bond_dissociation_enthalpy_kj_per_mol": 408}
{"substituent": "methyl", "molecule": "CCOC(=O)C(O)Br", "product": "C[CH]OC(=O)C(O)Br + [H]", "bond_dissociation_enthalpy_kj_per_mol": 413}
{"substituent": "acetamido", "molecule": "CC(=O)NCOC(=O)C(O)Br", "product": "CC(=O)N[CH]OC(=O)C(O)Br + [H]", "bond_dissociation_enthalpy_kj_per_mol": 414}
{"substituent": "aminomethyl", "molecule": "NCCOC(=O)C(O)Br", "product": "NC[CH]OC(=O)C(O)Br + [H]", "bond_dissociation_enthalpy_kj_per_mol": 415}
{"substituent": "tert-butyl", "molecule": "CC(C)(C)COC(=O)C(O)Br", "product": "CC(C)(C)[CH]OC(=O)C(O)Br + [H]", "bond_dissociation_enthalpy_kj_per_mol": 417}
{"substituent": "benzyl", "molecule": "O=C(OCCc1ccccc1)C(O)Br", "product": "O=C(O[CH]Cc1ccccc1)C(O)Br + [H]", "bond_dissociation_enthalpy_kj_per_mol": 417}
{"substituent": "hydroxy", "molecule": "O=C(OCO)C(O)Br", "product": "O=C(O[CH]O)C(O)Br + [H]", "bond_dissociation_enthalpy_kj_per_mol": 421}
{"substituent": "methylsulfonyl", "molecule": "CS(=O)(=O)COC(=O)C(O)Br", "product": "CS(=O)(=O)[CH]OC(=O)C(O)Br + [H]", "bond_dissociation_enthalpy_kj_per_mol": 422}
{"substituent": "fluoro", "molecule": "O=C(OCF)C(O)Br", "product": "O=C(O[CH]F)C(O)Br + [H]", "bond_dissociation_enthalpy_kj_per_mol": 428}

{"substituent": "amino", "molecule": "CC(C)c1ccc(N)o1", "product": "CC(C)c1[c]cc(N)o1 + [H]", "bond_dissociation_enthalpy_kj_per_mol": 498}
{"substituent": "dimethylamino", "molecule": "CC(C)c1ccc(N(C)C)o1", "product": "CC(C)c1[c]cc(N(C)C)o1 + [H]", "bond_dissociation_enthalpy_kj_per_mol": 499}
{"substituent": "methylthio", "molecule": "CSc1ccc(C(C)C)o1", "product": "CSc1c[c]c(C(C)C)o1 + [H]", "bond_dissociation_enthalpy_kj_per_mol": 500}
{"substituent": "benzyl", "molecule": "CC(C)c1ccc(Cc2ccccc2)o1", "product": "CC(C)c1[c]cc(Cc2ccccc2)o1 + [H]", "bond_dissociation_enthalpy_kj_per_mol": 500}
{"substituent": "mercapto", "molecule": "CC(C)c1ccc(S)o1", "product": "CC(C)c1[c]cc(S)o1 + [H]", "bond_dissociation_enthalpy_kj_per_mol": 500}
{"substituent": "acetoxy", "molecule": "CC(=O)Oc1ccc(C(C)C)o1", "product": "CC(=O)Oc1c[c]c(C(C)C)o1 + [H]", "bond_dissociation_enthalpy_kj_per_mol": 500}
{"substituent": "dihydroxyboryl", "molecule": "CC(C)c1ccc(B(O)O)o1", "product": "CC(C)c1[c]cc(B(O)O)o1 + [H]", "bond_dissociation_enthalpy_kj_per_mol": 500}
{"substituent": "bromo", "molecule": "CC(C)c1ccc(Br)o1", "product": "CC(C)c1[c]cc(Br)o1 + [H]", "bond_dissociation_enthalpy_kj_per_mol": 501}
{"substituent": "H", "molecule": "2-isopropylfuran (CC(C)c1ccco1)", "product": "CC(C)c1[c]cco1 + [H]", "bond_dissociation_enthalpy_kj_per_mol": 501}
{"substituent": "fluoromethyl", "molecule": "CC(C)c1ccc(CF)o1", "product": "CC(C)c1[c]cc(CF)o1 + [H]", "bond_dissociation_enthalpy_kj_per_mol": 502}
{"substituent": "4-cyanophenyl", "molecule": "CC(C)c1ccc(-c2ccc(C#N)cc2)o1", "product": "CC(C)c1[c]cc(-c2ccc(C#N)cc2)o1 + [H]", "bond_dissociation_enthalpy_kj_per_mol": 502}
{"substituent": "nitro", "molecule": "CC(C)c1ccc([N+](=O)[O-])o1", "product": "CC(C)c1[c]cc([N+](=O)[O-])o1 + [H]", "bond_dissociation_enthalpy_kj_per_mol": 504}

{"substituent": "4-pyridyl", "molecule": "OC(O)(Cc1ccccc1)c1ccncc1", "product": "[OH] + O[C](Cc1ccccc1)c1ccncc1", "bond_dissociation_enthalpy_kj_per_mol": 370}
{"substituent": "cyano", "molecule": "N#CC(O)(O)Cc1ccccc1", "product": "N#C[C](O)Cc1ccccc1 + [OH]", "bond_dissociation_enthalpy_kj_per_mol": 374}
{"substituent": "dimethylphosphino", "molecule": "CP(C)C(O)(O)Cc1ccccc1", "product": "CP(C)[C](O)Cc1ccccc1 + [OH]", "bond_dissociation_enthalpy_kj_per_mol": 395}
{"substituent": "methoxymethyl", "molecule": "COCC(O)(O)Cc1ccccc1", "product": "COC[C](O)Cc1ccccc1 + [OH]", "bond_dissociation_enthalpy_kj_per_mol": 416}
{"substituent": "H", "molecule": "OC(O)Cc1ccccc1", "product": "[OH] + O[CH]Cc1ccccc1", "bond_dissociation_enthalpy_kj_per_mol": 419}
{"substituent": "isopropyl", "molecule": "CC(C)C(O)(O)Cc1ccccc1", "product": "CC(C)[C](O)Cc1ccccc1 + [OH]", "bond_dissociation_enthalpy_kj_per_mol": 419}
{"substituent": "methoxy", "molecule": "COC(O)(O)Cc1ccccc1", "product": "CO[C](O)Cc1ccccc1 + [OH]", "bond_dissociation_enthalpy_kj_per_mol": 437}